Conformers, calculated (gas phase, atoms numbered as in the SMILES, hydrogens last, from a machine-learned potential, ±0.4 kJ/mol)

**O=C(CC(=O)c1ccc(Cl)cc1)c1ccncc1**

conformer	shape	relative energy (kJ/mol)
1	O1-C2-C3-C4 -106°; C2-C3-C4-O5 -106°; C3-C4-C6-C7 177°; O1-C2-C13-C14 -2°	0.00
2	O1-C2-C3-C4 -108°; C2-C3-C4-O5 -108°; C3-C4-C6-C7 0°; O1-C2-C13-C14 180°	0.01
3	O1-C2-C3-C4 -104°; C2-C3-C4-O5 -105°; C3-C4-C6-C7 176°; O1-C2-C13-C14 175°	0.09
4	O1-C2-C3-C4 110°; C2-C3-C4-O5 110°; C3-C4-C6-C7 0°; O1-C2-C13-C14 -1°	0.10
5	O1-C2-C3-C4 -104°; C2-C3-C4-O5 -104°; C3-C4-C6-C7 178°; O1-C2-C13-C14 -2°	0.15

**O=C(CC(=O)c1ccc(F)cc1)c1ccncc1**

conformer	shape	relative energy (kJ/mol)
1	O1-C2-C3-C4 -106°; C2-C3-C4-O5 -107°; C3-C4-C6-C7 -2°; O1-C2-C13-C14 178°	0.00
2	O1-C2-C3-C4 -107°; C2-C3-C4-O5 -108°; C3-C4-C6-C7 -179°; O1-C2-C13-C14 178°	0.02
3	O1-C2-C3-C4 -111°; C2-C3-C4-O5 -110°; C3-C4-C6-C7 -179°; O1-C2-C13-C14 -179°	0.13
4	O1-C2-C3-C4 -103°; C2-C3-C4-O5 -103°; C3-C4-C6-C7 -3°; O1-C2-C13-C14 177°	0.27

**O=C(CC(=O)c1ccc([N+](=O)[O-])cc1)B(O)O**

conformer	shape	relative energy (kJ/mol)
1	O1-C2-C3-C4 -113°; C2-C3-C4-O5 -82°; C3-C4-C6-C7 166°; C8-C9-N10-O11 1°; O1-C2-B15-O16 169°; hydrogen bond O16-H···O5 1.95 Å	0.00
2	O1-C2-C3-C4 -116°; C2-C3-C4-O5 6°; C3-C4-C6-C7 -1°; C8-C9-N10-O11 0°; O1-C2-B15-O16 -168°	1.05
3	O1-C2-C3-C4 -100°; C2-C3-C4-O5 -81°; C3-C4-C6-C7 -18°; C8-C9-N10-O11 -179°; O1-C2-B15-O16 -29°; hydrogen bond O17-H···O5 1.89 Å	4.97

**O=C(CC(=O)c1ccco1)OC(F)(F)F**

conformer	shape	relative energy (kJ/mol)
1	O1-C2-C3-C4 101°; C2-C3-C4-O5 -2°; C3-C4-C6-C7 179°; O1-C2-O11-C12 -4°; C2-O11-C12-F13 -178°	0.00
2	O1-C2-C3-C4 -11°; C2-C3-C4-O5 113°; C3-C4-C6-C7 177°; O1-C2-O11-C12 0°; C2-O11-C12-F13 -61°	0.13
3	O1-C2-C3-C4 3°; C2-C3-C4-O5 -109°; C3-C4-C6-C7 -177°; O1-C2-O11-C12 -1°; C2-O11-C12-F13 180°	0.24
4	O1-C2-C3-C4 -144°; C2-C3-C4-O5 -128°; C3-C4-C6-C7 -178°; O1-C2-O11-C12 4°; C2-O11-C12-F13 60°	0.40